Proton affinities (computed, isolated molecules, 298.15 K, from a machine-learned potential, ±0.02 eV)

CC(=O)C1COC(CO)C1

ion formed	atom	proton affinity (eV)
CC(=O)C1C[OH+]C(CO)C1	O	9.082
CC(=[OH+])C1COC(CO)C1	O	9.079

CC(=O)C1COC(Cl)C1

ion formed	atom	proton affinity (eV)
CC(=[OH+])C1COC(Cl)C1	O	8.628

CC(=O)C1COC(S(C)(=O)=O)C1

ion formed	atom	proton affinity (eV)
CC(=[OH+])C1COC(S(C)(=O)=O)C1	O	9.168
CC(=O)C1C[OH+]C(S(C)(=O)=O)C1	O	8.408